**Bonds broken and formed, computed (isolated molecules, 298.15 K, bond dissociation enthalpies in kcal/mol, ±0.5 kcal/mol)**

FC(F)(F)c1ccc(CCCCl)cc1 + chloromethane, CCl -> methane, C + FC(F)(F)c1ccc(CCCCl)cc1Cl
Broken: H-C in FC(F)(F)c1ccc(CCCCl)cc1 114.0, C-Cl in chloromethane, CCl 83.6
Formed: H-C in methane, C 104.7, C-Cl in FC(F)(F)c1ccc(CCCCl)cc1Cl 95.1
ΔH = 197.6 - 199.8 = -2.2 kcal/mol

FC(F)CCCl + chlorine, ClCl -> hydrogen chloride, Cl + FC(F)C(Cl)CCl
Broken: H-C in FC(F)CCCl 101.7, Cl-Cl in chlorine, ClCl 57.8
Formed: H-Cl in hydrogen chloride, Cl 103.0, C-Cl in FC(F)C(Cl)CCl 81.9
ΔH = 159.5 - 184.9 = -25.4 kcal/mol

FC(F)CCS + methane, C -> CCCC(F)F + hydrogen sulfide, S
Broken: C-S in FC(F)CCS 74.4, C-H in methane, C 104.7
Formed: C-C in CCCC(F)F 89.7, S-H in hydrogen sulfide, S 90.9
ΔH = 179.1 - 180.6 = -1.5 kcal/mol